# Enthalpies of homolysis (computed, isolated molecules, 298.15 K, some bonds left out, ±0.02 eV)

## O=C(CCl)ON=CC1CO1

bond	radicals formed	enthalpy of homolysis (eV)
N-O	[O]C(=O)CCl + [N]=CC1CO1	2.244
C-O	O=[C]CCl + [O]N=CC1CO1	3.087
C-Cl	[CH2]C(=O)ON=CC1CO1 + [Cl] (chlorine atom)	3.289
C-C	O=[C]ON=CC1CO1 + [CH2]Cl	3.701
C-H	O=C([CH]Cl)ON=CC1CO1 + [H] (hydrogen atom)	3.970
C-H	O=C(CCl)ON=C[C]1CO1 + [H] (hydrogen atom)	4.080
C-C	[CH]=NOC(=O)CCl + [CH]1CO1	4.448
C-H	O=C(CCl)ON=CC1[CH]O1 + [H] (hydrogen atom)	4.520
C-H	O=C(CCl)ON=[C]C1CO1 + [H] (hydrogen atom)	4.605

## O=C(CO)ON=COC(F)(F)F

bond	radicals formed	enthalpy of homolysis (eV)
N-O	[O]C(=O)CO + [N]=COC(F)(F)F	2.415
C-O	O=[C]CO + [O]N=COC(F)(F)F	3.357
C-O	[O]C=NOC(=O)CO + F[C](F)F	3.442
C-H	O=C([CH]O)ON=COC(F)(F)F + [H] (hydrogen atom)	3.658
C-C	O=[C]ON=COC(F)(F)F + [CH2]O	3.878
C-O	[CH2]C(=O)ON=COC(F)(F)F + [OH] (hydroxyl radical)	3.909
C-O	[CH]=NOC(=O)CO + [O]C(F)(F)F	4.473
O-H	[O]CC(=O)ON=COC(F)(F)F + [H] (hydrogen atom)	4.765
C-H	O=C(CO)ON=[C]OC(F)(F)F + [H] (hydrogen atom)	4.772
C-F	O=C(CO)ON=CO[C](F)F + [F] (fluorine atom)	5.547

## O=C(COc1ccccc1)ON=CS

bond	radicals formed	enthalpy of homolysis (eV)
N-O	[O]C(=O)COc1ccccc1 + [N]=CS	2.355
C-O	[CH2]C(=O)ON=CS + [O]c1ccccc1 (phenoxy radical)	2.640
C-O	O=[C]COc1ccccc1 + [O]N=CS	3.287
C-S	[CH]=NOC(=O)COc1ccccc1 + [SH] (sulfanyl radical)	3.725
C-C	O=[C]ON=CS + [CH2]Oc1ccccc1	3.812
S-H	O=C(COc1ccccc1)ON=C[S] + [H] (hydrogen atom)	3.878
C-H	O=C([CH]Oc1ccccc1)ON=CS + [H] (hydrogen atom)	3.951
C-H	O=C(COc1[c]cccc1)ON=CS + [H] (hydrogen atom)	4.886
C-H	O=C(COc1c[c]ccc1)ON=CS + [H] (hydrogen atom)	4.894
C-H	O=C(COc1cc[c]cc1)ON=CS + [H] (hydrogen atom)	4.940